Calculated conformers (gas phase, atoms numbered as in the SMILES, hydrogens last, ±0.004 eV):

CC(=O)CCOCOCc1ccco1:

conformer: shape | ΔE (eV)
1: C1-C2-C4-C5 -155°; C2-C4-C5-O6 84°; C4-C5-O6-C7 -67°; C5-O6-C7-O8 81°; O6-C7-O8-C9 67° | 0.000
2: C1-C2-C4-C5 107°; C2-C4-C5-O6 -60°; C4-C5-O6-C7 -173°; C5-O6-C7-O8 69°; O6-C7-O8-C9 71° | 0.011
3: C1-C2-C4-C5 -159°; C2-C4-C5-O6 85°; C4-C5-O6-C7 -67°; C5-O6-C7-O8 80°; O6-C7-O8-C9 65° | 0.016
4: C1-C2-C4-C5 125°; C2-C4-C5-O6 -65°; C4-C5-O6-C7 174°; C5-O6-C7-O8 66°; O6-C7-O8-C9 66° | 0.057
5: C1-C2-C4-C5 178°; C2-C4-C5-O6 180°; C4-C5-O6-C7 -179°; C5-O6-C7-O8 170°; O6-C7-O8-C9 -62° | 0.111

C#C[C@]1(Sc2ccccc2OC)CCCC[C@H]1C(N)=O:

1: C2-C3-S4-C5 62°; C3-S4-C5-C6 -80°; C9-C10-O11-C12 10°; C16-C17-C18-N19 -177°; C17-C18-N19-H38 -20°; C2 on C3 equatorial; S4 on C3 axial; C18 on C17 equatorial | 0.000
2: C2-C3-S4-C5 30°; C3-S4-C5-C6 98°; C9-C10-O11-C12 -5°; C16-C17-C18-N19 -163°; C17-C18-N19-H38 -169°; C2 on C3 equatorial; S4 on C3 axial; C18 on C17 equatorial | 0.076
3: C2-C3-S4-C5 38°; C3-S4-C5-C6 -90°; C9-C10-O11-C12 -98°; C16-C17-C18-N19 -108°; C17-C18-N19-H38 -32°; C2 on C3 axial; S4 on C3 equatorial; C18 on C17 axial | 0.079
4: C2-C3-S4-C5 -48°; C3-S4-C5-C6 -88°; C9-C10-O11-C12 3°; C16-C17-C18-N19 -171°; C17-C18-N19-H38 -170°; C2 on C3 equatorial; S4 on C3 axial; C18 on C17 equatorial | 0.106
5: C2-C3-S4-C5 -50°; C3-S4-C5-C6 -87°; C9-C10-O11-C12 9°; C16-C17-C18-N19 -128°; C17-C18-N19-H38 -20°; C2 on C3 axial; S4 on C3 equatorial; C18 on C17 axial | 0.126

C#C[C@]1(Sc2ccccc2OC)CCCC[C@@H]1C(N)=O:

1: C2-C3-S4-C5 46°; C3-S4-C5-C6 98°; C9-C10-O11-C12 -7°; C16-C17-C18-N19 -67°; C17-C18-N19-H38 -21°; C2 on C3 axial; S4 on C3 equatorial; C18 on C17 equatorial | 0.000
2: C2-C3-S4-C5 -54°; C3-S4-C5-C6 92°; C9-C10-O11-C12 -1°; C16-C17-C18-N19 122°; C17-C18-N19-H38 171°; C2 on C3 equatorial; S4 on C3 axial; C18 on C17 axial | 0.039
3: C2-C3-S4-C5 -97°; C3-S4-C5-C6 -123°; C9-C10-O11-C12 3°; C16-C17-C18-N19 114°; C17-C18-N19-H38 172°; C2 on C3 equatorial; S4 on C3 axial; C18 on C17 axial | 0.117
4: C2-C3-S4-C5 64°; C3-S4-C5-C6 -79°; C9-C10-O11-C12 -99°; C16-C17-C18-N19 -78°; C17-C18-N19-H38 -21°; C2 on C3 axial; S4 on C3 equatorial; C18 on C17 equatorial | 0.143

N#CCNC(N)=S:

1: C2-C3-N4-C5 -176°; C3-N4-C5-N6 -174°; N4-C5-N6-H11 -170° | 0.000
2: C2-C3-N4-C5 -85°; C3-N4-C5-N6 170°; N4-C5-N6-H11 23° | 0.016
3: C2-C3-N4-C5 78°; C3-N4-C5-N6 -17°; N4-C5-N6-H11 -173° | 0.052
4: C2-C3-N4-C5 169°; C3-N4-C5-N6 13°; N4-C5-N6-H11 171° | 0.145